**Tautomers, computed (gas phase, 298.15 K, from a machine-learned potential, ±0.02 eV)**

tautomer A            tautomer B            ΔH (A to B) (eV)  ΔG (A to B) (eV)
CC(=O)Nc1nc(S)co1     CC(=O)N=C1NC(=S)CO1   -0.189            -0.155
CC(=O)Nc1nc(S)co1     CC(O)=NC1=NC(=S)CO1   0.047             0.091
CC(=O)Nc1nc(S)co1     CC(=O)NC1=NC(=S)CO1   -0.097            -0.065
CC(=O)Nc1nc(S)co1     CC(O)=Nc1nc(S)co1     0.054             0.085
N#CCC(=O)c1cccc(F)c1  N#CC=C(O)c1cccc(F)c1  0.112             0.121
CSc1ccc2nc[nH]c2c1    CSc1ccc2[nH]cnc2c1    -0.016            -0.002